**Conformers, calculated (gas phase, atoms numbered as in the SMILES, hydrogens last, from a machine-learned potential, ±0.4 kJ/mol)**

CC(=O)Nc1cc2cnnnc2cc1/C=N/c1nnns1

conformer: shape | energy above the lowest (kJ/mol)
1: C1-C2-N4-C5 -177°; C2-N4-C5-C6 0°; C13-C14-C15-N16 179°; C15-N16-C17-N18 -28°; hydrogen bond N4-H···N16 1.88 Å | 0.00
2: C1-C2-N4-C5 180°; C2-N4-C5-C6 15°; C13-C14-C15-N16 24°; C15-N16-C17-N18 -32° | 26.74
3: C1-C2-N4-C5 -1°; C2-N4-C5-C6 -7°; C13-C14-C15-N16 -178°; C15-N16-C17-N18 18°; hydrogen bond N4-H···N16 1.85 Å | 27.23

CC[C@@H]1CSCO[C@@H]2CCCC[C@H]12

1: C1-C2-C3-C4 -177°; O7 on C8 axial; C3 on C13 equatorial | 0.00
2: C1-C2-C3-C4 -73°; O7 on C8 axial; C3 on C13 equatorial | 1.78
3: C1-C2-C3-C4 41°; O7 on C8 axial; C3 on C13 equatorial | 12.00
4: C1-C2-C3-C4 -54°; O7 on C8 axial; C3 on C13 equatorial | 15.59
5: C1-C2-C3-C4 -143°; O7 on C8 axial; C3 on C13 equatorial | 26.30

CC[C@@H]1CSCO[C@H]2CCCC[C@@H]12

1: C1-C2-C3-C4 -53°; O7 on C8 axial; C3 on C13 equatorial | 0.00
2: C1-C2-C3-C4 -158°; O7 on C8 axial; C3 on C13 equatorial | 2.59
3: C1-C2-C3-C4 -73°; O7 on C8 axial; C3 on C13 equatorial | 5.79
4: C1-C2-C3-C4 91°; O7 on C8 axial; C3 on C13 equatorial | 15.46
5: C1-C2-C3-C4 -54° | 20.68

O=C(NF)Nc1cccs1

1: O1-C2-N3-F4 -159°; O1-C2-N5-C6 0°; C2-N5-C6-C7 179° | 0.00
2: O1-C2-N3-F4 -144°; O1-C2-N5-C6 -159°; C2-N5-C6-C7 54° | 20.73
3: O1-C2-N3-F4 21°; O1-C2-N5-C6 177°; C2-N5-C6-C7 90° | 22.68
4: O1-C2-N3-F4 -1°; O1-C2-N5-C6 -5°; C2-N5-C6-C7 4° | 25.63

C=C(/C=C/C#CC)c1cccs1

1: C1-C2-C3-C4 170°; C1-C2-C8-C9 -50° | 0.00
2: C1-C2-C3-C4 170°; C1-C2-C8-C9 -53° | 0.07
3: C1-C2-C3-C4 40°; C1-C2-C8-C9 -160° | 2.47
4: C1-C2-C3-C4 39°; C1-C2-C8-C9 -159° | 2.49
5: C1-C2-C3-C4 38°; C1-C2-C8-C9 28° | 5.59

C=C(/C=C\C#CC)c1cccs1

1: C1-C2-C3-C4 -160°; C1-C2-C8-C9 61° | 0.00
2: C1-C2-C3-C4 35°; C1-C2-C8-C9 28° | 0.56
3: C1-C2-C3-C4 27°; C1-C2-C8-C9 160° | 2.27